**Calculated isomers (isolated molecules, 298.15 K)**

C11H11F3N2OS2 (±0.3 kcal/mol)

isomer                                  relative enthalpy (kcal/mol)
Nc1cccc(/N=C/[C@@]2(OC(F)(F)F)CSCS2)c1  0.0
Nc1cccc(/N=C\[C@@]2(OC(F)(F)F)CSCS2)c1  4.4

C7H12O (±0.4 kcal/mol)

isomer                relative enthalpy (kcal/mol)
CC[C@@H]1C=C1CCO      51.6
OC[C@@H]1C=CCCC1      3.8
CO[C@@H]1CC=CCC1      12.0
CO[C@@H]1C=CCCC1      13.3
C[C@@H]1C=CCC[C@H]1O  0.0
CO[C@@H]1C=C1C(C)C    55.9
OC[C@@H]1CC=CCC1      4.0
CCC1=C[C@@H]1CCO      51.5

C7H9B2NO4 (±0.6 kcal/mol)

isomer                         relative enthalpy (kcal/mol)
O=[N+]([O-])c1ccc(BCB(O)O)cc1  0.0
O=[N+]([O-])c1ccc(CBB(O)O)cc1  23.8

C12H24NP (±0.6 kcal/mol)

isomer                                     relative enthalpy (kcal/mol)
CP(C)[C@@H]1CC[C@H]2CNCCC[C@@H]2C1         4.7
CP(C)CC[C@@H]1CNC[C@@H]2CCC[C@@H]12        5.5
C[C@@H]1CC[C@@H]2CNC[C@H](P(C)C)[C@@H]2C1  0.0
CP(C)[C@@H]1CCCC[C@@H]2CCCN[C@H]21         5.5
CP(C)[C@@H]1CCC[C@H]2CCNC[C@@H]2C1         5.3

C6H9NOS (±0.19 kcal/mol)

isomer            relative enthalpy (kcal/mol)
C=CCS/C=C\C(N)=O  2.0
C=CCS/C=C/C(N)=O  0.0

C13H25N3O4S2 (±0.9 kcal/mol)

isomer                                                                        relative enthalpy (kcal/mol)
CN[C@@H]1O[C@@]2(C)[C@H]([C@H](O)[C@H]1N(C)C)[C@H]1S[C@H]1C[C@@H]2S(N)(=O)=O  0.0
NC[C@@]1(C[C@@H]2CCS[C@H]2/C=N/O)[C@H](O)CCC[C@@H]1S(N)(=O)=O                 6.6

C9H15NO2S (±0.2 kcal/mol)

isomer                                 relative enthalpy (kcal/mol)
C=C[C@@H](S/C=C\C(C)(C)C)[N+](=O)[O-]  2.8
C=C[C@@H](S/C=C/C(C)(C)C)[N+](=O)[O-]  0.0

C7H8BN5O3 (±0.7 kcal/mol)

isomer                              relative enthalpy (kcal/mol)
OB(O)c1ccc([C@@H](O)c2nn[nH]n2)cn1  0.0
OB(O)n1ccnc1OCc1ccnnn1              1.6